Conformers of C(=C/C=C/c1ccco1)/C=C/c1ccncc1, computed (isolated molecules, atoms numbered as in the SMILES, hydrogens last, ±0.4 kJ/mol)

{"conformer": "1", "shape": "C1-C2-C3-C4 -180°; C3-C4-C5-C6 -180°; C2-C1-C10-C11 -180°; C10-C11-C12-C13 180°", "delta_e_kj_per_mol": 0.0}
{"conformer": "2", "shape": "C1-C2-C3-C4 -180°; C3-C4-C5-C6 0°; C2-C1-C10-C11 -180°; C10-C11-C12-C13 2°", "delta_e_kj_per_mol": 5.8}
{"conformer": "3", "shape": "C1-C2-C3-C4 38°; C3-C4-C5-C6 -178°; C2-C1-C10-C11 -173°; C10-C11-C12-C13 180°", "delta_e_kj_per_mol": 13.7}
{"conformer": "4", "shape": "C1-C2-C3-C4 37°; C3-C4-C5-C6 -178°; C2-C1-C10-C11 -171°; C10-C11-C12-C13 -171°", "delta_e_kj_per_mol": 13.8}